**Reaction enthalpies from bond strengths (computed, gas phase, 298.15 K, bond dissociation enthalpies in kJ/mol, ±3 kJ/mol)**

CC(C)(CC(N)=O)Cc1ccccc1 + chlorine (ClCl) -> chlorobenzene (Clc1ccccc1) + CC(C)(CCl)CC(N)=O; broken C-C in CC(C)(CC(N)=O)Cc1ccccc1 440.1, Cl-Cl in chlorine (ClCl) 242.0; formed C-Cl in chlorobenzene (Clc1ccccc1) 405.4, C-Cl in CC(C)(CCl)CC(N)=O 369.0; ΔH 682.1 - 774.4 = -92.3 kJ/mol